Conformers of CO[C@H]1COC[C@@H](CNC(C)(C)C)C1, calculated (gas phase, atoms numbered as in the SMILES, hydrogens last, machine-learned potential, ±0.1 kcal/mol):

conformer: shape, energy above the lowest (kcal/mol)
1: C1-O2-C3-C4 167°; C6-C7-C8-N9 -177°; C7-C8-N9-C10 179°; C8-N9-C10-C11 64°; O2 on C3 equatorial; C8 on C7 equatorial, 0.00
2: C1-O2-C3-C4 78°; C6-C7-C8-N9 -173°; C7-C8-N9-C10 -175°; C8-N9-C10-C11 71°; O2 on C3 equatorial; C8 on C7 equatorial, 0.25
3: C1-O2-C3-C4 166°; C6-C7-C8-N9 -66°; C7-C8-N9-C10 -177°; C8-N9-C10-C11 66°; O2 on C3 equatorial; C8 on C7 equatorial, 0.34
4: C1-O2-C3-C4 78°; C6-C7-C8-N9 -66°; C7-C8-N9-C10 -174°; C8-N9-C10-C11 -176°; O2 on C3 equatorial; C8 on C7 equatorial, 0.42
5: C1-O2-C3-C4 165°; C6-C7-C8-N9 -56°; C7-C8-N9-C10 -76°; C8-N9-C10-C11 -33°; O2 on C3 equatorial; C8 on C7 equatorial, 1.87